Calculated positions (Å) and forces (eV/Å, ±0.009), one bond to hydrogen stretched or pressed. Atoms in the order of the SMILES, hydrogens last

molecule,bond,relaxed length (Å),length (Å),"force on H, away from its neighbour (eV/Å)",energy above the relaxed shape (eV)
NC(=O)[C@H](NCF)C(=O)O,C6–H16,1.089,1.001,3.734,0.149
NCCOC(=S)Cc1ccncc1,C7–H21,1.085,0.999,3.783,0.150
O[C@H](Cl)Cc1ccc(F)cc1,C6–H16,1.082,0.995,3.899,0.156
CC(=O)COC(=O)/C=C/C1CCC1,C12–H24,1.086,1.411,-4.468,0.987

NC(=O)[C@H](NCF)C(=O)O

atom x y z Fx Fy Fz
N1 2.303 -0.011 -1.139 -0.015 -0.007 0.004
C2 1.216 0.668 -0.733 0.031 -0.027 -0.007
O3 1.061 1.868 -0.849 -0.003 0.015 -0.003
C4 0.099 -0.202 -0.127 -0.005 -0.012 0.013
N5 -0.943 0.662 0.388 0.043 0.099 -0.001
C6 -2.267 0.270 0.062 0.616 3.288 -1.153
F7 -2.479 0.222 -1.315 -0.010 0.025 -0.099
C8 0.663 -1.116 0.964 0.004 0.008 0.026
O9 1.454 -1.992 0.727 0.004 -0.009 -0.011
O10 0.213 -0.852 2.184 0.000 -0.001 -0.014
H11 2.428 -0.966 -0.842 -0.005 0.013 -0.001
H12 3.086 0.519 -1.476 0.001 0.007 -0.001
H13 -0.258 -0.853 -0.927 0.001 -0.006 -0.013
H14 -0.737 1.614 0.097 0.008 -0.011 0.008
H15 -2.971 0.990 0.472 0.030 0.054 -0.030
H16 -2.458 -0.649 0.411 -0.703 -3.438 1.276
H17 -0.391 -0.090 2.072 0.002 0.002 0.004

NCCOC(=S)Cc1ccncc1

atom x y z Fx Fy Fz
N1 1.618 1.102 -1.670 0.024 0.024 0.000
C2 2.090 1.603 -0.382 -0.014 -0.023 0.008
C3 2.624 0.460 0.449 -0.017 -0.018 -0.046
O4 1.571 -0.496 0.696 0.016 0.022 0.018
C5 0.732 -0.301 1.708 0.052 -0.007 -0.089
S6 0.819 0.863 2.846 -0.022 -0.026 -0.001
C7 -0.382 -1.316 1.624 1.843 -0.058 -3.069
C8 -1.278 -0.967 0.462 0.022 0.011 -0.060
C9 -1.050 -1.474 -0.814 0.001 -0.002 -0.006
C10 -1.875 -1.070 -1.857 0.019 -0.030 -0.028
N11 -2.888 -0.212 -1.716 -0.012 0.020 0.028
C12 -3.100 0.268 -0.487 -0.005 -0.010 -0.035
C13 -2.332 -0.072 0.620 0.030 -0.022 0.031
H14 1.327 1.874 -2.255 -0.002 -0.009 -0.002
H15 0.800 0.522 -1.534 -0.015 -0.011 0.012
H16 1.331 2.136 0.198 -0.007 0.008 0.002
H17 2.916 2.292 -0.555 0.018 0.011 -0.011
H18 3.364 -0.103 -0.112 0.005 0.008 0.008
H19 3.024 0.804 1.399 0.011 0.008 0.026
H20 0.057 -2.303 1.472 0.023 0.025 -0.045
H21 -0.893 -1.305 2.482 -1.944 0.045 3.245
H22 -0.240 -2.168 -0.996 -0.014 0.012 0.000
H23 -1.714 -1.456 -2.856 -0.007 0.011 0.018
H24 -3.925 0.961 -0.384 -0.002 0.003 0.000
H25 -2.548 0.359 1.588 -0.005 0.007 -0.004

O[C@H](Cl)Cc1ccc(F)cc1

atom x y z Fx Fy Fz
O1 -1.576 1.786 -1.293 -0.012 0.044 0.005
C2 -0.453 2.328 -0.706 0.009 -0.013 0.013
Cl3 0.951 2.303 -1.859 0.000 0.004 -0.008
C4 -0.051 1.643 0.598 -0.008 0.012 -0.002
C5 0.121 0.157 0.457 0.080 -0.053 -0.022
C6 -0.970 -0.697 0.618 3.319 -1.436 -0.939
C7 -0.839 -2.073 0.453 0.097 -0.004 -0.024
C8 0.405 -2.578 0.128 -0.046 -0.048 -0.004
F9 0.544 -3.904 -0.030 0.008 0.012 0.003
C10 1.512 -1.767 -0.035 0.018 0.005 0.006
C11 1.361 -0.396 0.130 0.008 0.031 -0.002
H12 -1.441 0.836 -1.378 0.013 -0.050 -0.007
H13 -0.654 3.382 -0.547 -0.005 0.007 0.004
H14 0.864 2.107 0.963 -0.007 -0.004 0.001
H15 -0.847 1.856 1.313 0.000 0.004 -0.004
H16 -1.856 -0.319 0.868 -3.471 1.484 0.977
H17 -1.676 -2.744 0.580 -0.006 0.008 0.005
H18 2.467 -2.206 -0.283 -0.003 0.002 -0.002
H19 2.215 0.254 0.001 0.006 -0.007 -0.001

CC(=O)COC(=O)/C=C/C1CCC1

atom x y z Fx Fy Fz
C1 2.754 2.355 -1.694 0.001 -0.007 0.015
C2 1.998 3.632 -1.475 0.024 0.067 -0.003
O3 2.527 4.720 -1.452 -0.034 -0.068 0.003
C4 0.487 3.575 -1.296 0.017 -0.007 -0.003
O5 -0.067 2.262 -1.362 -0.001 -0.009 -0.001
C6 0.029 1.540 -0.224 0.044 0.055 0.055
O7 0.571 1.951 0.773 -0.034 -0.035 -0.054
C8 -0.597 0.217 -0.393 -0.002 -0.040 0.023
C9 -0.586 -0.668 0.608 0.006 0.008 0.033
C10 -1.184 -2.022 0.553 -0.077 -0.128 -0.043
C11 -2.184 -2.426 1.670 -0.027 -0.045 0.208
C12 -1.574 -3.842 1.646 0.494 -1.598 3.251
C13 -0.316 -3.229 0.994 0.103 -0.091 0.185
H14 2.304 1.780 -2.503 -0.001 -0.003 -0.004
H15 2.702 1.745 -0.790 0.003 0.008 -0.013
H16 3.789 2.589 -1.921 0.001 0.000 0.001
H17 0.030 4.130 -2.111 -0.007 0.006 -0.011
H18 0.242 4.048 -0.348 -0.005 0.005 0.014
H19 -1.052 0.001 -1.348 -0.009 -0.002 -0.019
H20 -0.108 -0.375 1.539 0.002 0.002 0.002
H21 -1.622 -2.211 -0.429 0.013 0.013 0.023
H22 -3.245 -2.308 1.459 0.005 -0.035 0.013
H23 -1.943 -1.908 2.597 0.000 0.021 -0.006
H24 -1.420 -4.517 2.876 -0.525 2.071 -3.925
H25 -2.103 -4.488 0.948 0.021 -0.168 0.266
H26 0.406 -2.919 1.749 0.000 0.011 -0.023
H27 0.196 -3.790 0.216 -0.013 -0.030 0.015